# Conformers (computed, isolated molecules, atoms numbered as in the SMILES, hydrogens last, machine-learned potential, ±0.4 kJ/mol)

## C=C[C@@H](CN)C[C@H](C=C)c1ccc(N)cc1

| conformer | shape | energy above the lowest (kJ/mol) |
| --- | --- | --- |
| 1 | C1-C2-C3-C4 109°; C2-C3-C4-N5 -64°; C3-C4-N5-H23 -62°; C2-C3-C6-C7 64°; C3-C6-C7-C8 -176° | 0.0 |
| 2 | C1-C2-C3-C4 117°; C2-C3-C4-N5 -174°; C3-C4-N5-H23 -175°; C2-C3-C6-C7 67°; C3-C6-C7-C8 -179° | 3.8 |
| 3 | C1-C2-C3-C4 111°; C2-C3-C4-N5 60°; C3-C4-N5-H23 167°; C2-C3-C6-C7 62°; C3-C6-C7-C8 -178° | 7.0 |
| 4 | C1-C2-C3-C4 114°; C2-C3-C4-N5 62°; C3-C4-N5-H23 -61°; C2-C3-C6-C7 64°; C3-C6-C7-C8 -178° | 7.7 |
| 5 | C1-C2-C3-C4 129°; C2-C3-C4-N5 -55°; C3-C4-N5-H23 -57°; C2-C3-C6-C7 68°; C3-C6-C7-C8 -175° | 8.5 |

## C=C[C@@H](C#CC)N/C=C/c1ccc([N+](=O)[O-])cc1

| conformer | shape | energy above the lowest (kJ/mol) |
| --- | --- | --- |
| 1 | C1-C2-C3-C4 -2°; C2-C3-N7-C8 168°; C3-N7-C8-C9 -9°; C8-C9-C10-C11 19°; C12-C13-N14-O15 0° | 0.0 |
| 2 | C1-C2-C3-C4 -2°; C2-C3-N7-C8 167°; C3-N7-C8-C9 146°; C8-C9-C10-C11 -15°; C12-C13-N14-O15 0° | 3.6 |
| 3 | C1-C2-C3-C4 1°; C2-C3-N7-C8 -66°; C3-N7-C8-C9 -150°; C8-C9-C10-C11 9°; C12-C13-N14-O15 -1° | 4.3 |
| 4 | C1-C2-C3-C4 113°; C2-C3-N7-C8 82°; C3-N7-C8-C9 -12°; C8-C9-C10-C11 11°; C12-C13-N14-O15 -1° | 4.4 |
| 5 | C1-C2-C3-C4 12°; C2-C3-N7-C8 -70°; C3-N7-C8-C9 11°; C8-C9-C10-C11 165°; C12-C13-N14-O15 -179° | 6.6 |

## C=C[C@@H](C#CC)N/C=C\c1ccc([N+](=O)[O-])cc1

| conformer | shape | energy above the lowest (kJ/mol) |
| --- | --- | --- |
| 1 | C1-C2-C3-C4 -1°; C2-C3-N7-C8 167°; C3-N7-C8-C9 155°; C8-C9-C10-C11 30°; C12-C13-N14-O15 177° | 0.0 |
| 2 | C1-C2-C3-C4 2°; C2-C3-N7-C8 -66°; C3-N7-C8-C9 -156°; C8-C9-C10-C11 151°; C12-C13-N14-O15 0° | 1.5 |
| 3 | C1-C2-C3-C4 121°; C2-C3-N7-C8 70°; C3-N7-C8-C9 158°; C8-C9-C10-C11 -153°; C12-C13-N14-O15 0° | 3.4 |
| 4 | C1-C2-C3-C4 -137°; C2-C3-N7-C8 166°; C3-N7-C8-C9 154°; C8-C9-C10-C11 32°; C12-C13-N14-O15 -2° | 3.9 |
| 5 | C1-C2-C3-C4 -136°; C2-C3-N7-C8 168°; C3-N7-C8-C9 153°; C8-C9-C10-C11 -148°; C12-C13-N14-O15 1° | 4.0 |

## OCCn1ncnc1/C=N/c1cccnc1

| conformer | shape | energy above the lowest (kJ/mol) |
| --- | --- | --- |
| 1 | H17-O1-C2-C3 30°; O1-C2-C3-N4 59°; C2-C3-N4-N5 88°; N7-C8-C9-N10 -165°; C9-N10-C11-C12 -141°; hydrogen bond O1-H···N10 1.98 Å | 0.0 |
| 2 | H17-O1-C2-C3 33°; O1-C2-C3-N4 58°; C2-C3-N4-N5 88°; N7-C8-C9-N10 -165°; C9-N10-C11-C12 39°; hydrogen bond O1-H···N10 2.01 Å | 1.5 |
| 3 | H17-O1-C2-C3 52°; O1-C2-C3-N4 -72°; C2-C3-N4-N5 50°; N7-C8-C9-N10 178°; C9-N10-C11-C12 141°; hydrogen bond O1-H···N5 2.08 Å | 1.6 |
| 4 | H17-O1-C2-C3 52°; O1-C2-C3-N4 -73°; C2-C3-N4-N5 51°; N7-C8-C9-N10 -176°; C9-N10-C11-C12 -140°; hydrogen bond O1-H···N5 2.08 Å | 1.7 |
| 5 | H17-O1-C2-C3 -66°; O1-C2-C3-N4 70°; C2-C3-N4-N5 -19°; N7-C8-C9-N10 -179°; C9-N10-C11-C12 139°; hydrogen bond O1-H···N5 2.10 Å | 2.4 |

## OCCn1ncnc1/C=N\c1cccnc1

| conformer | shape | energy above the lowest (kJ/mol) |
| --- | --- | --- |
| 1 | H17-O1-C2-C3 -53°; O1-C2-C3-N4 73°; C2-C3-N4-N5 -55°; N7-C8-C9-N10 126°; C9-N10-C11-C12 134°; hydrogen bond O1-H···N5 2.13 Å | 0.0 |
| 2 | H17-O1-C2-C3 -57°; O1-C2-C3-N4 72°; C2-C3-N4-N5 -41°; N7-C8-C9-N10 -131°; C9-N10-C11-C12 49°; hydrogen bond O1-H···N5 2.08 Å | 0.0 |
| 3 | H17-O1-C2-C3 57°; O1-C2-C3-N4 -73°; C2-C3-N4-N5 40°; N7-C8-C9-N10 134°; C9-N10-C11-C12 136°; hydrogen bond O1-H···N5 2.08 Å | 1.4 |
| 4 | H17-O1-C2-C3 95°; O1-C2-C3-N4 -170°; C2-C3-N4-N5 -62°; N7-C8-C9-N10 127°; C9-N10-C11-C12 -61°; hydrogen bond O1-H···N15 2.28 Å | 1.7 |
| 5 | H17-O1-C2-C3 75°; O1-C2-C3-N4 -56°; C2-C3-N4-N5 -29°; N7-C8-C9-N10 -135°; C9-N10-C11-C12 -136° | 5.1 |

## C[Si](C)(C)c1c2c(Br)ccc(CF)c2cn1[C@@H](O)CO

| conformer | shape | energy above the lowest (kJ/mol) |
| --- | --- | --- |
| 1 | C1-Si2-C5-C6 52°; C10-C11-C12-F13 121°; C15-N16-C17-O18 -21°; N16-C17-O18-H36 89°; N16-C17-C19-O20 -71°; hydrogen bond O18-H···O20 2.14 Å | 0.0 |
| 2 | C1-Si2-C5-C6 49°; C10-C11-C12-F13 0°; C15-N16-C17-O18 -18°; N16-C17-O18-H36 89°; N16-C17-C19-O20 -71°; hydrogen bond O18-H···O20 2.14 Å | 4.1 |
| 3 | C1-Si2-C5-C6 -37°; C10-C11-C12-F13 -125°; C15-N16-C17-O18 -129°; N16-C17-O18-H36 81°; N16-C17-C19-O20 -71°; hydrogen bond O18-H···O20 2.19 Å | 5.9 |
| 4 | C1-Si2-C5-C6 64°; C10-C11-C12-F13 0°; C15-N16-C17-O18 -33°; N16-C17-O18-H36 -76°; N16-C17-C19-O20 175° | 7.0 |
| 5 | C1-Si2-C5-C6 165°; C10-C11-C12-F13 1°; C15-N16-C17-O18 -36°; N16-C17-O18-H36 89°; N16-C17-C19-O20 58° | 15.2 |